# Electron affinities of radicals (calculated, isolated molecules, 298.15 K, ±2 kJ/mol)

radical: anion, electron affinity (kJ/mol)
- CSN1CCOC(C([NH])=O)C1: CSN1CCOC(C([NH-])=O)C1, 293
- CSN1CCOC(C[NH])C1: CSN1CCOC(C[NH-])C1, 101
- CSN1CCOC(C[O])C1: CSN1CCOC(C[O-])C1, 206
- CSN1CCOC([N]C(C)=O)C1: CSN1CCOC([N-]C(C)=O)C1, 300
- [CH2]C(=O)NC1CN(SC)CCO1: [CH2-]C(=O)NC1CN(SC)CCO1, 166
- CSN1CCOC([O])C1: CSN1CCOC([O-])C1, 243
- CSN1CCO[C](S(C)(=O)=O)C1: CSN1CCO[C-](S(C)(=O)=O)C1, 173
- [CH2]S(=O)(=O)C1CN(SC)CCO1: [CH2-]S(=O)(=O)C1CN(SC)CCO1, 235